## Enthalpies of homolysis (computed, isolated molecules, 298.15 K, ±0.5 kcal/mol)

### c1nsc2cc3c(cc12)CCCC3

bond  radicals formed                enthalpy of homolysis (kcal/mol)
C-H   [c]1nsc2cc3c(cc12)CCCC3 + [H]  109.5
C-H   [c]1c2c(cc3cnsc13)CCCC2 + [H]  113.1
C-H   [c]1c2c(cc3sncc13)CCCC2 + [H]  112.8
C-H   [CH]1CCCc2cc3sncc3cc21 + [H]   85.5
C-H   [CH]1CCc2cc3sncc3cc2C1 + [H]   97.9
C-H   [CH]1CCc2cc3cnsc3cc2C1 + [H]   97.9
C-H   [CH]1CCCc2cc3cnsc3cc21 + [H]   84.6

### C=CCOC(C=C)CN

bond  radicals formed           enthalpy of homolysis (kcal/mol)
C-C   [CH]=C + [CH2]OC(C=C)CN   97.1
C-O   [CH2]C=C + C=CC([O])CN    71.0
C-O   C=CC[O] + C=C[CH]CN       74.7
C-C   C=CCO[CH]CN + [CH]=C      97.6
C-C   C=C[CH]OCC=C + [CH2]N     65.9
C-N   [CH2]C(C=C)OCC=C + [NH2]  87.8
C-H   [CH]=CCOC(C=C)CN + [H]    111.1
C-H   C=[C]COC(C=C)CN + [H]     109.4
C-H   C=C[CH]OC(C=C)CN + [H]    80.4
C-H   C=CCO[C](C=C)CN + [H]     84.2
C-H   C=[C]C(CN)OCC=C + [H]     109.0
C-H   [CH]=CC(CN)OCC=C + [H]    111.0
C-H   C=CCOC([CH]N)C=C + [H]    92.6
N-H   C=CCOC(C=C)C[NH] + [H]    100.5